Calculated dissociation curves (isolated molecules, molecules kept rigid in the shapes that they have in contact, zero with the same shapes far apart, ±0.004 eV):

C=C/C=C/Br and CN (methylamine), Br···N:

distance (Å): interaction energy (eV)
3.32: -0.123
3.52: -0.172
3.72: -0.184
3.92: -0.176
4.12: -0.160
4.42: -0.130
4.72: -0.103
5.22: -0.067
5.72: -0.044
6.72: -0.020
7.72: -0.010
9.72: -0.003

Oc1cc[nH]n1 and Oc1ccccc1 (phenol), N···H:

1.47: -0.190
1.67: -0.434
1.87: -0.488
2.07: -0.459
2.27: -0.399
2.57: -0.302
2.87: -0.220
3.37: -0.127
3.87: -0.074
4.87: -0.028
5.87: -0.011
7.87: -0.003